# Conformers (calculated, isolated molecules, atoms numbered as in the SMILES, hydrogens last, ±0.1 kcal/mol)

## C=C(CO/C=C/C(=O)OC)C(F)F

| conformer | shape | ΔE (kcal/mol) |
| --- | --- | --- |
| 1 | C1-C2-C3-O4 120°; C2-C3-O4-C5 178°; C3-O4-C5-C6 0°; C5-C6-C7-O8 -1°; C6-C7-O9-C10 180° | 0.00 |
| 2 | C1-C2-C3-O4 123°; C2-C3-O4-C5 179°; C3-O4-C5-C6 0°; C5-C6-C7-O8 180°; C6-C7-O9-C10 -180° | 0.61 |
| 3 | C1-C2-C3-O4 -133°; C2-C3-O4-C5 76°; C3-O4-C5-C6 0°; C5-C6-C7-O8 0°; C6-C7-O9-C10 -180° | 0.75 |
| 4 | C1-C2-C3-O4 8°; C2-C3-O4-C5 81°; C3-O4-C5-C6 -4°; C5-C6-C7-O8 1°; C6-C7-O9-C10 179° | 1.36 |
| 5 | C1-C2-C3-O4 -5°; C2-C3-O4-C5 179°; C3-O4-C5-C6 1°; C5-C6-C7-O8 -179°; C6-C7-O9-C10 -180° | 1.46 |

## C=C(CO/C=C\C(=O)OC)C(F)F

| conformer | shape | ΔE (kcal/mol) |
| --- | --- | --- |
| 1 | C1-C2-C3-O4 127°; C2-C3-O4-C5 176°; C3-O4-C5-C6 -171°; C5-C6-C7-O8 2°; C6-C7-O9-C10 -180° | 0.00 |
| 2 | C1-C2-C3-O4 11°; C2-C3-O4-C5 73°; C3-O4-C5-C6 1°; C5-C6-C7-O8 19°; C6-C7-O9-C10 -179° | 0.46 |
| 3 | C1-C2-C3-O4 123°; C2-C3-O4-C5 -75°; C3-O4-C5-C6 155°; C5-C6-C7-O8 168°; C6-C7-O9-C10 180° | 0.48 |
| 4 | C1-C2-C3-O4 -127°; C2-C3-O4-C5 -177°; C3-O4-C5-C6 175°; C5-C6-C7-O8 178°; C6-C7-O9-C10 -179° | 0.88 |

## C=C(CO/C=C\C(=O)OC)CC(C)=O

| conformer | shape | ΔE (kcal/mol) |
| --- | --- | --- |
| 1 | C1-C2-C3-O4 137°; C2-C3-O4-C5 -76°; C3-O4-C5-C6 154°; C5-C6-C7-O8 -14°; C6-C7-O9-C10 179° | 0.00 |
| 2 | C1-C2-C3-O4 122°; C2-C3-O4-C5 135°; C3-O4-C5-C6 -177°; C5-C6-C7-O8 -5°; C6-C7-O9-C10 -179° | 1.85 |
| 3 | C1-C2-C3-O4 -145°; C2-C3-O4-C5 -161°; C3-O4-C5-C6 175°; C5-C6-C7-O8 173°; C6-C7-O9-C10 179° | 1.85 |
| 4 | C1-C2-C3-O4 -129°; C2-C3-O4-C5 75°; C3-O4-C5-C6 177°; C5-C6-C7-O8 -174°; C6-C7-O9-C10 -179° | 2.37 |

## C=C(CO/C=C/C(=O)OC)Cc1ccccc1

| conformer | shape | ΔE (kcal/mol) |
| --- | --- | --- |
| 1 | C1-C2-C3-O4 127°; C2-C3-O4-C5 176°; C3-O4-C5-C6 1°; C5-C6-C7-O8 -180°; C6-C7-O9-C10 -180° | 0.00 |
| 2 | C1-C2-C3-O4 -123°; C2-C3-O4-C5 -177°; C3-O4-C5-C6 0°; C5-C6-C7-O8 1°; C6-C7-O9-C10 180° | 0.23 |
| 3 | C1-C2-C3-O4 4°; C2-C3-O4-C5 -180°; C3-O4-C5-C6 1°; C5-C6-C7-O8 1°; C6-C7-O9-C10 -180° | 0.23 |
| 4 | C1-C2-C3-O4 -4°; C2-C3-O4-C5 179°; C3-O4-C5-C6 0°; C5-C6-C7-O8 179°; C6-C7-O9-C10 -180° | 0.85 |
| 5 | C1-C2-C3-O4 9°; C2-C3-O4-C5 80°; C3-O4-C5-C6 -4°; C5-C6-C7-O8 -1°; C6-C7-O9-C10 -180° | 1.13 |

## C=C(CO/C=C/C(=O)OC)Oc1ccccc1

| conformer | shape | ΔE (kcal/mol) |
| --- | --- | --- |
| 1 | C1-C2-C3-O4 -113°; C2-C3-O4-C5 -178°; C3-O4-C5-C6 -1°; C5-C6-C7-O8 0°; C6-C7-O9-C10 -180° | 0.00 |
| 2 | C1-C2-C3-O4 2°; C2-C3-O4-C5 -179°; C3-O4-C5-C6 1°; C5-C6-C7-O8 -178°; C6-C7-O9-C10 -179° | 0.47 |
| 3 | C1-C2-C3-O4 13°; C2-C3-O4-C5 79°; C3-O4-C5-C6 -4°; C5-C6-C7-O8 178°; C6-C7-O9-C10 179° | 0.65 |
| 4 | C1-C2-C3-O4 -30°; C2-C3-O4-C5 -74°; C3-O4-C5-C6 3°; C5-C6-C7-O8 -176°; C6-C7-O9-C10 -180° | 0.71 |
| 5 | C1-C2-C3-O4 -8°; C2-C3-O4-C5 -180°; C3-O4-C5-C6 0°; C5-C6-C7-O8 1°; C6-C7-O9-C10 -180° | 0.98 |

## C=C(CO/C=C\C(=O)OC)c1ccc(C#N)cc1

| conformer | shape | ΔE (kcal/mol) |
| --- | --- | --- |
| 1 | C1-C2-C3-O4 113°; C2-C3-O4-C5 -172°; C3-O4-C5-C6 -161°; C5-C6-C7-O8 7°; C6-C7-O9-C10 -179° | 0.00 |
| 2 | C1-C2-C3-O4 117°; C2-C3-O4-C5 -179°; C3-O4-C5-C6 -166°; C5-C6-C7-O8 5°; C6-C7-O9-C10 -179° | 0.00 |
| 3 | C1-C2-C3-O4 139°; C2-C3-O4-C5 -63°; C3-O4-C5-C6 158°; C5-C6-C7-O8 0°; C6-C7-O9-C10 178° | 0.14 |
| 4 | C1-C2-C3-O4 112°; C2-C3-O4-C5 -71°; C3-O4-C5-C6 164°; C5-C6-C7-O8 174°; C6-C7-O9-C10 -179° | 0.40 |
| 5 | C1-C2-C3-O4 -3°; C2-C3-O4-C5 -75°; C3-O4-C5-C6 -4°; C5-C6-C7-O8 -28°; C6-C7-O9-C10 178° | 0.99 |